# Conformers, computed (isolated molecules, atoms numbered as in the SMILES, hydrogens last, ±0.4 kJ/mol)

## NNc1cc(F)cnn1

conformer,shape,relative energy (kJ/mol)
1,H10-N1-N2-C3 97°; N1-N2-C3-C4 25°,0.00
2,H10-N1-N2-C3 -84°; N1-N2-C3-C4 -168°,0.06
3,H10-N1-N2-C3 -38°; N1-N2-C3-C4 -24°,4.46

14
NNc1cc(F)cnn1 conformer 1, 0.00 kJ/mol
N -1.229 -0.170 -2.146
N 0.060 -0.486 -1.683
C 0.347 -0.170 -0.371
C -0.661 -0.050 0.597
C -0.209 0.197 1.859
F -1.068 0.338 2.870
C 1.157 0.308 2.111
N 2.048 0.192 1.137
N 1.647 -0.036 -0.110
H -1.229 0.714 -2.640
H -1.530 -0.896 -2.779
H 0.839 -0.298 -2.297
H -1.705 -0.143 0.349
H 1.534 0.501 3.104

14
NNc1cc(F)cnn1 conformer 2, 0.06 kJ/mol
N -0.574 0.341 -2.694
N -1.095 0.250 -1.388
C -0.248 0.088 -0.316
C -0.785 -0.258 0.941
C 0.120 -0.354 1.949
F -0.264 -0.676 3.183
C 1.476 -0.112 1.699
N 1.907 0.202 0.493
N 1.048 0.300 -0.528
H -0.301 1.305 -2.839
H 0.290 -0.191 -2.728
H -1.945 -0.284 -1.354
H -1.841 -0.428 1.096
H 2.211 -0.181 2.486

14
NNc1cc(F)cnn1 conformer 3, 4.46 kJ/mol
N 1.926 1.039 1.442
N 1.800 0.087 0.422
C 0.589 -0.169 -0.177
C -0.630 0.084 0.470
C -1.742 -0.278 -0.236
F -2.956 -0.088 0.281
C -1.619 -0.849 -1.498
N -0.428 -1.051 -2.047
N 0.676 -0.707 -1.399
H 1.340 1.846 1.261
H 1.654 0.626 2.322
H 2.573 0.084 -0.223
H -0.699 0.517 1.455
H -2.484 -1.141 -2.074

## NNc1cc(F)nc(Cl)c1Cl

conformer,shape,relative energy (kJ/mol)
1,H12-N1-N2-C3 -103°; N1-N2-C3-C4 -15°,0.00
2,H12-N1-N2-C3 76°; N1-N2-C3-C4 -14°,0.21
3,H12-N1-N2-C3 88°; N1-N2-C3-C4 133°,21.69
4,H12-N1-N2-C3 -97°; N1-N2-C3-C4 128°,31.49

15
NNc1cc(F)nc(Cl)c1Cl conformer 1, 0.00 kJ/mol
N -2.159 0.175 -1.351
N -1.491 0.642 -0.210
C -0.252 0.133 0.061
C 0.237 -1.015 -0.560
C 1.483 -1.456 -0.161
F 1.965 -2.555 -0.737
N 2.264 -0.905 0.736
C 1.797 0.191 1.318
Cl 2.819 0.925 2.491
C 0.563 0.753 1.029
Cl 0.002 2.180 1.812
H -2.105 0.856 -2.097
H -3.129 0.019 -1.117
H -1.660 1.586 0.096
H -0.335 -1.531 -1.310

15
NNc1cc(F)nc(Cl)c1Cl conformer 2, 0.21 kJ/mol
N -1.023 1.044 -2.231
N 0.149 0.842 -1.497
C 0.160 0.200 -0.296
C -1.003 -0.044 0.434
C -0.859 -0.678 1.654
F -1.963 -0.915 2.359
N 0.258 -1.081 2.201
C 1.365 -0.848 1.503
Cl 2.835 -1.383 2.215
C 1.383 -0.221 0.269
Cl 2.843 0.054 -0.596
H -1.560 1.788 -1.807
H -1.587 0.201 -2.237
H 0.982 0.793 -2.055
H -1.980 0.248 0.084

15
NNc1cc(F)nc(Cl)c1Cl conformer 3, 21.69 kJ/mol
N 0.074 -1.583 2.133
N 0.887 -0.735 1.340
C 0.359 -0.051 0.258
C 0.650 1.306 0.103
C 0.151 1.949 -1.010
F 0.419 3.242 -1.163
N -0.597 1.410 -1.941
C -0.865 0.120 -1.803
Cl -1.824 -0.583 -3.044
C -0.408 -0.668 -0.748
Cl -0.690 -2.365 -0.749
H 0.082 -2.504 1.721
H -0.885 -1.252 2.121
H 1.420 -0.131 1.945
H 1.228 1.846 0.838

15
NNc1cc(F)nc(Cl)c1Cl conformer 4, 31.49 kJ/mol
N 1.443 0.865 -1.867
N 0.906 1.280 -0.622
C 0.123 0.329 0.026
C 0.384 0.004 1.354
C -0.465 -0.895 1.971
F -0.225 -1.218 3.240
N -1.486 -1.491 1.414
C -1.742 -1.169 0.151
Cl -3.107 -1.940 -0.553
C -0.996 -0.258 -0.592
Cl -1.490 0.207 -2.164
H 2.393 0.536 -1.748
H 1.441 1.655 -2.495
H 1.592 1.681 0.001
H 1.229 0.416 1.885

## NNc1cc(N(/C=N/O)C(=O)C2CCCC2)nnc1C(=O)O

conformer,shape,relative energy (kJ/mol)
1,H23-N1-N2-C3 61°; N1-N2-C3-C4 -2°; C4-C5-N6-C7 -176°; C5-N6-C7-N8 -120°; C7-N8-O9-H28 -176°; hydrogen bond N2-H···O21 1.97 Å; hydrogen bond O22-H···N18 1.96 Å,0.00
2,H23-N1-N2-C3 116°; N1-N2-C3-C4 2°; C4-C5-N6-C7 162°; C5-N6-C7-N8 128°; C7-N8-O9-H28 174°; hydrogen bond N2-H···O21 1.93 Å; hydrogen bond O22-H···N18 1.95 Å,0.23
3,H23-N1-N2-C3 -121°; N1-N2-C3-C4 0°; C4-C5-N6-C7 -63°; C5-N6-C7-N8 -1°; C7-N8-O9-H28 176°; hydrogen bond N2-H···O21 1.90 Å,13.85
4,H23-N1-N2-C3 -64°; N1-N2-C3-C4 3°; C4-C5-N6-C7 171°; C5-N6-C7-N8 123°; C7-N8-O9-H28 173°; hydrogen bond N2-H···O21 1.96 Å; hydrogen bond O22-H···N18 1.96 Å,15.40
5,H23-N1-N2-C3 -66°; N1-N2-C3-C4 6°; C4-C5-N6-C7 116°; C5-N6-C7-N8 -20°; C7-N8-O9-H28 -176°; hydrogen bond N2-H···O21 1.97 Å; hydrogen bond O22-H···N18 1.95 Å,19.90

## NNc1cc(N)cc(/C=C(/C=N/O)c2ccccc2)c1

conformer,shape,relative energy (kJ/mol)
1,H21-N1-N2-C3 -85°; N1-N2-C3-C4 -156°; C4-C5-N6-H25 25°; C7-C8-C9-C10 150°; C9-C10-C11-N12 178°,0.00
2,H21-N1-N2-C3 84°; N1-N2-C3-C4 -25°; C4-C5-N6-H25 -158°; C7-C8-C9-C10 154°; C9-C10-C11-N12 178°,4.74
3,H21-N1-N2-C3 -93°; N1-N2-C3-C4 -26°; C4-C5-N6-H25 26°; C7-C8-C9-C10 -155°; C9-C10-C11-N12 -178°,9.03
4,H21-N1-N2-C3 -149°; N1-N2-C3-C4 -160°; C4-C5-N6-H25 160°; C7-C8-C9-C10 -27°; C9-C10-C11-N12 179°,10.92
5,H21-N1-N2-C3 85°; N1-N2-C3-C4 -27°; C4-C5-N6-H25 -157°; C7-C8-C9-C10 -145°; C9-C10-C11-N12 31°,13.32